Conformers (computed, isolated molecules, atoms numbered as in the SMILES, hydrogens last, from a machine-learned potential, ±0.004 eV):

c1ccc(CCCc2cnncn2)cc1:

conformer: shape | relative energy (eV)
- 1: C3-C4-C5-C6 115°; C4-C5-C6-C7 -54°; C5-C6-C7-C8 83°; C6-C7-C8-C9 -123° | 0.000
- 2: C3-C4-C5-C6 61°; C4-C5-C6-C7 55°; C5-C6-C7-C8 59°; C6-C7-C8-C9 -125° | 0.009
- 3: C3-C4-C5-C6 78°; C4-C5-C6-C7 67°; C5-C6-C7-C8 69°; C6-C7-C8-C9 80° | 0.036
- 4: C3-C4-C5-C6 73°; C4-C5-C6-C7 62°; C5-C6-C7-C8 179°; C6-C7-C8-C9 93° | 0.037

c1ccc(CCCc2nc(/N=N\c3cc[nH]n3)no2)nc1:

- 1: C3-C4-C5-C6 69°; C4-C5-C6-C7 175°; C5-C6-C7-C8 -66°; C6-C7-C8-N9 100°; N9-C10-N11-N12 -90°; hydrogen bond N16-H···N20 1.91 Å | 0.000
- 2: C3-C4-C5-C6 101°; C4-C5-C6-C7 -66°; C5-C6-C7-C8 -58°; C6-C7-C8-N9 110°; N9-C10-N11-N12 -60° | 0.192
- 3: C3-C4-C5-C6 103°; C4-C5-C6-C7 -64°; C5-C6-C7-C8 -57°; C6-C7-C8-N9 112°; N9-C10-N11-N12 -65° | 0.226